# Isomers of C12H18N4O4 (calculated, gas phase, 298.15 K, ±0.013 eV)

isomer	enthalpy above the lowest of these (eV)
C[C@H](C/N=C\[C@H]1CCC[C@H]([N+](=O)[O-])CO1)c1nnco1	0.333
C[C@H](C/N=C/[C@@H]1CCC[C@@H]([N+](=O)[O-])CO1)c1nnco1	0.112
C[C@H](C/N=C/[C@H]1CCC[C@H]([N+](=O)[O-])CO1)c1nnco1	0.078
C[C@H](C/N=C/[C@H]1CCC[C@@H]([N+](=O)[O-])CO1)c1nnco1	0.000